A distorted molecule, computed positions (Å) and forces (kJ/mol/Å, ±0.9). Atoms in the order of the SMILES, hydrogens last

C/C=C/N(C)CCl

Energy above the relaxed shape: 33.0 kJ/mol

atom,x (Å),y (Å),z (Å),Fx (kJ/mol/Å),Fy (kJ/mol/Å),Fz (kJ/mol/Å)
C1,-1.969,1.774,-0.813,92.8,197.0,192.6
C2,-0.766,1.129,-0.202,81.6,269.5,161.9
C3,-0.304,-0.052,-0.521,31.4,-182.6,-130.1
N4,0.893,-0.663,-0.094,-47.7,27.3,-9.1
C5,1.622,-0.033,0.974,-23.5,112.3,9.6
C6,0.823,-2.050,-0.033,195.1,-158.7,-59.6
Cl7,-0.101,-2.758,1.327,-59.9,-13.5,66.3
H8,-2.697,2.033,-0.028,14.7,-16.5,-29.3
H9,-1.748,2.726,-1.332,13.7,-48.2,23.6
H10,-2.394,1.134,-1.481,-133.9,-167.3,-182.7
H11,-0.168,1.753,0.551,-100.1,-90.6,-103.8
H12,-0.822,-0.662,-1.291,28.4,40.6,61.6
H13,2.510,-0.607,1.218,8.0,2.3,-11.9
H14,1.005,0.069,1.875,6.1,-11.6,3.0
H15,1.881,0.999,0.657,11.1,-67.8,18.7
H16,0.392,-2.484,-0.935,-8.3,26.5,12.3
H17,1.847,-2.521,0.105,-109.6,81.6,-23.2